**Calculated vibrations (gas phase, harmonic)**

**CCC[C@H](Cl)c1ccco1, C8H11ClO**

Frequencies (harmonic, cm-1): 55, 65, 81, 124, 151, 206, 251, 305, 322, 367, 510, 609, 655, 701, 752, 759, 776, 829, 882, 896, 900, 916, 946, 1027, 1038, 1072, 1098, 1127, 1140, 1187, 1226, 1241, 1262, 1293, 1321, 1333, 1366, 1401, 1419, 1427, 1492, 1501, 1509, 1516, 1545, 1641, 3031, 3037, 3054, 3069, 3098, 3111, 3116, 3119, 3259, 3270, 3294
Zero-point energy: 458.8 kJ/mol
Entropy at 298.15 K (vibrations below 60 cm^-1 counted as 60): 425.2 J/(mol K)
Rotational constants (GHz): 1.251, 0.901, 0.608

**CN(C)[C@H](Cl)C[C@@H]1CO1, C6H12ClNO**

Frequencies (harmonic, cm-1): 59, 77, 105, 148, 194, 210, 233, 272, 311, 357, 413, 432, 502, 536, 594, 798, 861, 883, 941, 961, 1064, 1076, 1100, 1108, 1122, 1153, 1164, 1179, 1185, 1223, 1231, 1278, 1291, 1330, 1371, 1430, 1445, 1455, 1472, 1483, 1492, 1507, 1510, 1528, 1536, 3000, 3004, 3050, 3094, 3102, 3108, 3112, 3131, 3136, 3146, 3159, 3207
Zero-point energy: 471.7 kJ/mol
Entropy at 298.15 K (vibrations below 60 cm^-1 counted as 60): 420.6 J/(mol K)
Rotational constants (GHz): 2.205, 0.798, 0.710

**CN(C)[C@H](Cl)CCF, C5H11ClFN**

Frequencies (harmonic, cm-1): 61, 90, 129, 197, 205, 216, 236, 280, 344, 410, 435, 482, 535, 594, 828, 892, 938, 1060, 1076, 1085, 1108, 1122, 1147, 1185, 1216, 1230, 1266, 1309, 1355, 1378, 1428, 1440, 1447, 1467, 1484, 1492, 1507, 1510, 1522, 1528, 3000, 3004, 3054, 3074, 3093, 3102, 3111, 3134, 3134, 3140, 3145
Zero-point energy: 426.1 kJ/mol
Entropy at 298.15 K (vibrations below 60 cm^-1 counted as 60): 404.2 J/(mol K)
Rotational constants (GHz): 2.269, 1.056, 0.926

**CN(C)[C@H](Cl)CCl, C4H9Cl2N**

Frequencies (harmonic, cm-1): 79, 115, 166, 187, 206, 229, 280, 327, 412, 448, 549, 628, 771, 798, 956, 1048, 1081, 1121, 1147, 1180, 1188, 1204, 1290, 1304, 1380, 1435, 1446, 1484, 1487, 1496, 1508, 1516, 1529, 3001, 3004, 3095, 3106, 3120, 3136, 3138, 3145, 3185
Zero-point energy: 346.5 kJ/mol
Entropy at 298.15 K (vibrations below 60 cm^-1 counted as 60): 386.7 J/(mol K)
Rotational constants (GHz): 2.213, 1.201, 0.922

**CN(C)[C@H](Cl)COC(F)(F)F, C5H9ClF3NO**

Frequencies (harmonic, cm-1): 16, 48, 79, 117, 138, 184, 195, 227, 247, 265, 333, 412, 440, 445, 471, 564, 599, 625, 652, 716, 812, 900, 999, 1074, 1081, 1098, 1123, 1161, 1184, 1189, 1211, 1246, 1273, 1305, 1318, 1380, 1413, 1447, 1455, 1487, 1492, 1504, 1510, 1528, 1533, 3001, 3005, 3091, 3096, 3108, 3134, 3138, 3145, 3156
Zero-point energy: 397.0 kJ/mol
Entropy at 298.15 K (vibrations below 60 cm^-1 counted as 60): 456.6 J/(mol K)
Rotational constants (GHz): 1.610, 0.489, 0.434

**CN(C)C[C@H](Cl)CCO, C6H14ClNO**

Frequencies (harmonic, cm-1): 46, 66, 112, 158, 202, 225, 241, 266, 279, 327, 370, 420, 462, 465, 494, 776, 806, 831, 879, 887, 984, 1000, 1058, 1069, 1100, 1120, 1128, 1147, 1182, 1209, 1222, 1278, 1282, 1302, 1335, 1349, 1393, 1404, 1417, 1447, 1469, 1479, 1494, 1496, 1506, 1511, 1513, 1519, 1530, 2969, 2970, 2973, 2979, 3044, 3077, 3089, 3089, 3092, 3096, 3105, 3134, 3138, 3482
Zero-point energy: 535.3 kJ/mol
Entropy at 298.15 K (vibrations below 60 cm^-1 counted as 60): 426.5 J/(mol K)
Rotational constants (GHz): 1.526, 0.976, 0.696